# Conformers, computed (isolated molecules, atoms numbered as in the SMILES, hydrogens last, ±0.1 kcal/mol)

## CSC(=O)N1CCC[C@@H]1C#C[C@H]1CC[C@@H]2CCCCN[C@@H]2C1

| conformer | shape | ΔE (kcal/mol) |
| --- | --- | --- |
| 1 | C1-S2-C3-O4 -7°; S2-C3-N5-C6 -172°; C11 on C12 equatorial; C16 on C15 equatorial; N20 on C21 axial | 0.00 |
| 2 | C1-S2-C3-O4 0°; S2-C3-N5-C6 11°; C11 on C12 equatorial; C16 on C15 equatorial; N20 on C21 axial | 0.21 |
| 3 | C1-S2-C3-O4 -5°; S2-C3-N5-C6 -171°; C11 on C12 equatorial; C16 on C15 equatorial; N20 on C21 axial | 2.19 |
| 4 | C1-S2-C3-O4 0°; S2-C3-N5-C6 11°; C11 on C12 equatorial; C16 on C15 equatorial; N20 on C21 axial | 2.58 |
| 5 | C1-S2-C3-O4 0°; S2-C3-N5-C6 11°; C11 on C12 equatorial; C16 on C15 equatorial; N20 on C21 axial | 3.82 |

## CC(=O)/C=C\C(=O)OCC(F)F

| conformer | shape | ΔE (kcal/mol) |
| --- | --- | --- |
| 1 | C1-C2-C4-C5 175°; C4-C5-C6-O7 100°; C5-C6-O8-C9 178°; C6-O8-C9-C10 -85°; O8-C9-C10-F11 176° | 0.00 |
| 2 | C1-C2-C4-C5 169°; C4-C5-C6-O7 104°; C5-C6-O8-C9 177°; C6-O8-C9-C10 -86°; O8-C9-C10-F11 177° | 0.00 |
| 3 | C1-C2-C4-C5 86°; C4-C5-C6-O7 -6°; C5-C6-O8-C9 180°; C6-O8-C9-C10 178°; O8-C9-C10-F11 67° | 0.49 |
| 4 | C1-C2-C4-C5 -91°; C4-C5-C6-O7 -176°; C5-C6-O8-C9 -179°; C6-O8-C9-C10 176°; O8-C9-C10-F11 66° | 0.54 |
| 5 | C1-C2-C4-C5 173°; C4-C5-C6-O7 104°; C5-C6-O8-C9 174°; C6-O8-C9-C10 80°; O8-C9-C10-F11 175° | 0.80 |